Computed bonds broken and formed (isolated molecules, 298.15 K, bond dissociation enthalpies in kJ/mol, machine-learned potential, ±2 kJ/mol):

CNc1ccc(O)cc1 + Br -> Oc1ccc(Br)cc1 + CN
Broken: C-N in CNc1ccc(O)cc1 416.3, Br-H in Br 364.7
Formed: C-Br in Oc1ccc(Br)cc1 345.7, N-H in CN 416.3
ΔH = 781.0 - 762.0 = 19.0 kJ/mol